# Geometry (computed, isolated molecules, Å, at the energy minimum)

## O=C(O)c1ccoc1S(=O)(=O)N[C@@H]1CN[C@H]1F, C8H9FN2O5S

26
O=C(O)c1ccoc1S(=O)(=O)N[C@@H]1CN[C@H]1F C8H9FN2O5S
C -0.194 -2.593 -0.658
C 1.009 -1.992 -0.075
H -1.113 2.988 1.281
N -1.224 0.409 0.722
C -0.727 1.427 -0.186
H -1.680 -0.376 0.259
S -0.185 -0.168 1.824
C -1.778 2.045 -1.108
O 2.337 -0.693 1.155
H 0.132 1.099 -0.776
H -2.806 1.894 -0.771
O 0.105 -3.647 -1.432
O 0.475 0.936 2.427
H 2.712 -3.021 -1.114
N -1.211 3.347 -0.866
C -0.541 2.851 0.364
H -1.862 4.111 -0.764
C 1.059 -1.011 0.880
O -1.328 -2.208 -0.495
C 3.124 -1.482 0.374
H -0.732 -3.974 -1.784
F -1.730 1.649 -2.421
H 0.475 3.205 0.500
H 4.182 -1.339 0.487
C 2.370 -2.297 -0.399
O -0.869 -1.158 2.576

Rotational constants (GHz): 0.583, 0.342, 0.287

## O=C(O)c1ccsn1, C4H3NO2S

11
O=C(O)c1ccsn1 C4H3NO2S
H 0.768 1.126 2.118
H 0.344 -0.432 -1.969
O 1.530 1.413 1.594
C 1.376 0.930 0.356
H -1.989 -1.703 -1.630
O 2.170 1.125 -0.521
C 0.133 0.129 0.153
C -0.238 -0.484 -1.065
N -0.694 -0.030 1.173
S -1.969 -0.938 0.696
C -1.430 -1.136 -0.904

Rotational constants (GHz): 4.489, 1.261, 0.985

## O=C(O)c1cn([C@@H](O)c2ncno2)cn1, C7H6N4O4

21
O=C(O)c1cn([C@@H](O)c2ncno2)cn1 C7H6N4O4
C 0.227 -1.647 0.373
C 1.084 3.265 -0.029
N 2.261 1.159 -0.619
H -4.304 -1.538 0.082
O 0.328 -1.961 1.720
O 0.148 3.869 0.420
C -1.208 -1.682 -0.063
H -0.727 1.002 0.802
C 0.236 0.881 0.340
H -0.487 -1.690 2.159
C 2.005 -0.118 -0.516
O -1.502 -1.817 -1.349
N 0.785 -0.345 0.053
C -3.266 -1.611 -0.191
N -2.231 -1.552 0.715
H 2.646 -0.924 -0.830
N -2.904 -1.768 -1.429
H 2.778 3.187 -0.828
H 0.805 -2.376 -0.194
C 1.160 1.792 -0.086
O 2.167 3.877 -0.529

Rotational constants (GHz): 1.181, 0.345, 0.310

## O=C(O)c1cn[nH]c1NCc1ccc(S)nc1, C10H10N4O2S

27
O=C(O)c1cn[nH]c1NCc1ccc(S)nc1 C10H10N4O2S
H 0.561 3.019 -0.964
C -0.619 1.226 -1.010
C 1.876 -1.846 2.151
S 0.631 1.227 -5.323
H -1.661 -0.606 -1.440
H 2.486 -2.535 2.709
C -0.449 -1.986 3.330
O -1.600 -1.591 3.397
C -0.667 0.186 -3.169
H 1.493 0.179 -0.119
C 0.190 2.202 -1.573
C 0.212 -0.594 1.372
N -0.982 0.003 1.095
C -1.048 0.190 -1.842
N 2.394 -1.162 1.154
H -2.047 1.656 0.520
N 0.571 2.221 -2.857
N 1.357 -0.393 0.694
H 1.330 2.361 -5.219
H -1.653 -0.169 1.831
C 0.144 1.230 -3.633
H -0.382 2.028 0.953
C 0.507 -1.541 2.352
H -0.684 -3.108 4.793
O 0.042 -2.895 4.195
H -0.979 -0.602 -3.839
C -1.021 1.299 0.442

Rotational constants (GHz): 1.134, 0.181, 0.171

## O=C(O)c1cnc(/C=N/O)c(CO)n1, C7H7N3O4

21
O=C(O)c1cnc(/C=N/O)c(CO)n1 C7H7N3O4
H -1.317 -2.885 -1.518
N -1.301 0.740 1.190
O 2.437 3.246 1.109
H 3.364 3.201 0.862
C 0.674 1.957 0.915
O -3.732 -2.539 0.202
C -1.757 -1.241 -0.014
H 1.654 0.817 -1.666
N 1.919 2.049 0.640
O -2.187 -3.227 -1.253
H 2.812 0.298 0.139
C -0.131 0.790 0.540
C 1.523 -0.161 -1.194
C -2.110 -0.280 0.922
H 1.450 -0.919 -1.969
N -0.605 -1.184 -0.682
H 0.166 2.737 1.472
H -3.054 -0.339 1.444
O 2.633 -0.490 -0.387
C 0.230 -0.180 -0.421
C -2.667 -2.391 -0.331

Rotational constants (GHz): 1.605, 0.377, 0.311

## O=C(O)c1cnc(/C=N\O)c(CO)n1, C7H7N3O4

21
O=C(O)c1cnc(/C=N\O)c(CO)n1 C7H7N3O4
H 2.759 1.855 -0.533
O -2.707 0.925 0.783
C -1.601 1.495 -1.061
H -3.535 1.210 1.178
C -0.346 0.852 -0.612
C -1.308 -1.462 0.062
H -2.955 -0.767 -0.665
O 4.348 0.155 0.675
H -1.753 -1.381 1.056
C 2.023 -0.019 0.230
N 0.988 -0.842 0.362
H -1.554 2.039 -1.995
C -0.210 -0.435 -0.064
O -2.281 -1.386 -0.950
H 2.397 -2.046 1.184
C 3.349 -0.506 0.738
N 0.714 1.648 -0.808
O 3.314 -1.733 1.260
C 1.898 1.220 -0.384
H -0.831 -2.437 -0.016
N -2.711 1.615 -0.442

Rotational constants (GHz): 1.511, 0.416, 0.354